# Computed acidities (gas phase, 298.15 K, machine-learned potential, ±1.8 kJ/mol)

## C=CC=CO

ion formed: atom; deprotonation enthalpy (kJ/mol)
C=CC=C[O-]: O; 1445.7

## C=CC=CS(C)(=O)=O

C=CC=CS([CH2-])(=O)=O: C; 1516.0